**Effects of one substituent, calculated (gas phase, 298.15 K, ±0.03 eV)**

Bond dissociation enthalpy

substituent: molecule, product, bond dissociation enthalpy (eV)
- formyl: CSCNS(=O)(=O)c1cccc(C=O)c1, CSC[N]S(=O)(=O)c1cccc(C=O)c1 + [H], 4.404
- cyclopropyl: CSCNS(=O)(=O)c1cccc(C2CC2)c1, CSC[N]S(=O)(=O)c1cccc(C2CC2)c1 + [H], 4.418
- acetamido: CSCNS(=O)(=O)c1cccc(NC(C)=O)c1, CSC[N]S(=O)(=O)c1cccc(NC(C)=O)c1 + [H], 4.422
- H: CSCNS(=O)(=O)c1ccccc1, CSC[N]S(=O)(=O)c1ccccc1 + [H], 4.448
- mercapto: CSCNS(=O)(=O)c1cccc(S)c1, CSC[N]S(=O)(=O)c1cccc(S)c1 + [H], 4.463
- carboxy: CSCNS(=O)(=O)c1cccc(C(=O)O)c1, CSC[N]S(=O)(=O)c1cccc(C(=O)O)c1 + [H], 4.471
- isopropyl: CSCNS(=O)(=O)c1cccc(C(C)C)c1, CSC[N]S(=O)(=O)c1cccc(C(C)C)c1 + [H], 4.530
- carbamoyl: CSCNS(=O)(=O)c1cccc(C(N)=O)c1, CSC[N]S(=O)(=O)c1cccc(C(N)=O)c1 + [H], 4.552

- formyl: O=CCNC(=O)NCF, O=C[CH]NC(=O)NCF + [H], 3.446
- methoxycarbonyl: COC(=O)CNC(=O)NCF, COC(=O)[CH]NC(=O)NCF + [H], 3.647
- dimethylamino: CN(C)CNC(=O)NCF, CN(C)[CH]NC(=O)NCF + [H], 4.032
- hydroxymethyl: O=C(NCF)NCCO, O=C(N[CH]CO)NCF + [H], 4.078
- mercapto: O=C(NCF)NCS, O=C(N[CH]S)NCF + [H], 4.088
- methylsulfonyl: CS(=O)(=O)CNC(=O)NCF, CS(=O)(=O)[CH]NC(=O)NCF + [H], 4.126
- tert-butyl: CC(C)(C)CNC(=O)NCF, CC(C)(C)[CH]NC(=O)NCF + [H], 4.135
- acetoxy: CC(=O)OCNC(=O)NCF, CC(=O)O[CH]NC(=O)NCF + [H], 4.288

Oxidation of the C(=O)-H group with hydrogen peroxide with OO

substituent: molecule, product, reaction enthalpy (eV)
- benzyl: O=CN(CCc1ccccc1)CC1CCC1, O=C(O)N(CCc1ccccc1)CC1CCC1 + O, -3.572
- H: CN(C=O)CC1CCC1, CN(CC1CCC1)C(=O)O + O, -3.568
- methyl: CCN(C=O)CC1CCC1, CCN(CC1CCC1)C(=O)O + O, -3.567
- oxiranyl: O=CN(CC1CCC1)CC1CO1, O=C(O)N(CC1CCC1)CC1CO1 + O, -3.557
- methoxy: COCN(C=O)CC1CCC1, COCN(CC1CCC1)C(=O)O + O, -3.555
- dimethylamino: CN(C)CN(C=O)CC1CCC1, CN(C)CN(CC1CCC1)C(=O)O + O, -3.547
- acetoxy: CC(=O)OCN(C=O)CC1CCC1, CC(=O)OCN(CC1CCC1)C(=O)O + O, -3.506
- methylsulfinyl: CS(=O)CN(C=O)CC1CCC1, CS(=O)CN(CC1CCC1)C(=O)O + O, -3.489